# Geometry and vibrations of CC(C)[C@@H]1C[C@@H](Br)OC1=O, C7H11BrO2, calculated (gas phase, Å, at the energy minimum)

Frequencies (harmonic, cm-1): 57, 66, 91, 157, 192, 238, 259, 302, 314, 343, 398, 493, 553, 581, 609, 710, 760, 814, 871, 935, 955, 972, 986, 998, 1037, 1091, 1110, 1161, 1170, 1205, 1228, 1252, 1292, 1310, 1348, 1368, 1374, 1392, 1412, 1428, 1489, 1495, 1506, 1517, 1518, 1869, 3030, 3034, 3038, 3052, 3066, 3102, 3111, 3116, 3121, 3154, 3174
Zero-point energy: 109.0 kcal/mol
Entropy at 298.15 K (vibrations below 60 cm^-1 counted as 60): 429.4 J/(mol K)
Rotational constants (GHz): 1.742, 0.534, 0.462

21
C7H11BrO2
H -0.5506 -2.6434 -1.6147
H -1.9036 0.0466 -1.1231
C -0.9959 0.0584 -1.7280
O 0.8696 2.2623 0.9700
H 0.9946 -0.6971 -1.7258
O 1.7811 1.8076 -1.0278
C 0.6400 0.0346 0.2183
H -0.5043 -0.5075 2.0272
Br 1.5335 1.0298 3.3646
H 0.5759 -2.6616 -0.2567
H -0.7332 1.0941 -1.9418
H -1.3360 0.5880 0.9074
H -0.4643 2.2003 2.4957
H -1.2329 -0.4259 -2.6743
H 1.4806 -0.5276 0.6371
H -1.0934 -2.1375 -0.0188
C -0.2500 -2.1142 -0.7113
C 1.1834 1.4196 -0.0741
C 0.2278 1.5432 1.9864
C -0.3681 0.3106 1.3283
C 0.1458 -0.6801 -1.0388